Enthalpies of homolysis (calculated, gas phase, 298.15 K, from a machine-learned potential, ±1.8 kJ/mol):

C#CCCN[N+](=O)[O-]:

{"bond": "C-H", "radicals_formed": "[C]#CCCN[N+](=O)[O-] + hydrogen atom ([H])", "enthalpy_of_homolysis_kj_per_mol": 558.4}
{"bond": "C-C", "radicals_formed": "[C]#C + [CH2]CN[N+](=O)[O-]", "enthalpy_of_homolysis_kj_per_mol": 530.0}
{"bond": "N-H", "radicals_formed": "C#CCC[N][N+](=O)[O-] + hydrogen atom ([H])", "enthalpy_of_homolysis_kj_per_mol": 426.5}
{"bond": "C-H", "radicals_formed": "C#CC[CH]N[N+](=O)[O-] + hydrogen atom ([H])", "enthalpy_of_homolysis_kj_per_mol": 398.5}
{"bond": "C-N", "radicals_formed": "C#CC[CH2] + [NH][N+](=O)[O-]", "enthalpy_of_homolysis_kj_per_mol": 388.0}
{"bond": "C-H", "radicals_formed": "C#C[CH]CN[N+](=O)[O-] + hydrogen atom ([H])", "enthalpy_of_homolysis_kj_per_mol": 380.4}
{"bond": "C-C", "radicals_formed": "C#C[CH2] + [CH2]N[N+](=O)[O-]", "enthalpy_of_homolysis_kj_per_mol": 309.7}
{"bond": "N-N", "radicals_formed": "C#CCC[NH] + O=[N+][O-]", "enthalpy_of_homolysis_kj_per_mol": 214.2}

(2-hydroxyethyl)acetylene (C#CCCO):

{"bond": "C-H", "radicals_formed": "[C]#CCCO + hydrogen atom ([H])", "enthalpy_of_homolysis_kj_per_mol": 556.8}
{"bond": "C-C", "radicals_formed": "[C]#C + [CH2]CO", "enthalpy_of_homolysis_kj_per_mol": 528.5}
{"bond": "O-H", "radicals_formed": "C#CCC[O] + hydrogen atom ([H])", "enthalpy_of_homolysis_kj_per_mol": 443.3}
{"bond": "C-O", "radicals_formed": "C#CC[CH2] + hydroxyl radical ([OH])", "enthalpy_of_homolysis_kj_per_mol": 401.7}
{"bond": "C-H", "radicals_formed": "C#CC[CH]O + hydrogen atom ([H])", "enthalpy_of_homolysis_kj_per_mol": 400.9}
{"bond": "C-H", "radicals_formed": "C#C[CH]CO + hydrogen atom ([H])", "enthalpy_of_homolysis_kj_per_mol": 379.5}
{"bond": "C-C", "radicals_formed": "C#C[CH2] + [CH2]O", "enthalpy_of_homolysis_kj_per_mol": 321.0}

C#CCCOC:

{"bond": "C-H", "radicals_formed": "[C]#CCCOC + hydrogen atom ([H])", "enthalpy_of_homolysis_kj_per_mol": 557.8}
{"bond": "C-C", "radicals_formed": "[C]#C + [CH2]COC", "enthalpy_of_homolysis_kj_per_mol": 526.3}
{"bond": "C-H", "radicals_formed": "C#CCCO[CH2] + hydrogen atom ([H])", "enthalpy_of_homolysis_kj_per_mol": 403.8}
{"bond": "C-H", "radicals_formed": "C#CC[CH]OC + hydrogen atom ([H])", "enthalpy_of_homolysis_kj_per_mol": 401.8}
{"bond": "C-H", "radicals_formed": "C#C[CH]COC + hydrogen atom ([H])", "enthalpy_of_homolysis_kj_per_mol": 378.2}
{"bond": "C-O", "radicals_formed": "C#CC[CH2] + methoxy radical (C[O])", "enthalpy_of_homolysis_kj_per_mol": 362.8}
{"bond": "C-O", "radicals_formed": "C#CCC[O] + methyl radical ([CH3])", "enthalpy_of_homolysis_kj_per_mol": 350.4}
{"bond": "C-C", "radicals_formed": "C#C[CH2] + [CH2]OC", "enthalpy_of_homolysis_kj_per_mol": 317.2}

C#CCCOP(=O)(OC)OC:

{"bond": "C-H", "radicals_formed": "[C]#CCCOP(=O)(OC)OC + hydrogen atom ([H])", "enthalpy_of_homolysis_kj_per_mol": 557.9}
{"bond": "C-C", "radicals_formed": "[C]#C + [CH2]COP(=O)(OC)OC", "enthalpy_of_homolysis_kj_per_mol": 528.8}
{"bond": "O-P", "radicals_formed": "C#CCCO[P](=O)OC + methoxy radical (C[O])", "enthalpy_of_homolysis_kj_per_mol": 473.9}
{"bond": "O-P", "radicals_formed": "C#CCC[O] + CO[P](=O)OC", "enthalpy_of_homolysis_kj_per_mol": 472.5}
{"bond": "C-H", "radicals_formed": "C#CC[CH]OP(=O)(OC)OC + hydrogen atom ([H])", "enthalpy_of_homolysis_kj_per_mol": 419.6}
{"bond": "C-H", "radicals_formed": "C#CCCOP(=O)(O[CH2])OC + hydrogen atom ([H])", "enthalpy_of_homolysis_kj_per_mol": 418.0}
{"bond": "C-O", "radicals_formed": "C#CC[CH2] + COP([O])(=O)OC", "enthalpy_of_homolysis_kj_per_mol": 389.2}
{"bond": "C-O", "radicals_formed": "C#CCCOP([O])(=O)OC + methyl radical ([CH3])", "enthalpy_of_homolysis_kj_per_mol": 378.7}
{"bond": "C-H", "radicals_formed": "C#C[CH]COP(=O)(OC)OC + hydrogen atom ([H])", "enthalpy_of_homolysis_kj_per_mol": 378.6}
{"bond": "C-C", "radicals_formed": "C#C[CH2] + [CH2]OP(=O)(OC)OC", "enthalpy_of_homolysis_kj_per_mol": 332.6}

C#CCCSC:

{"bond": "C-H", "radicals_formed": "[C]#CCCSC + hydrogen atom ([H])", "enthalpy_of_homolysis_kj_per_mol": 557.9}
{"bond": "C-C", "radicals_formed": "[C]#C + [CH2]CSC", "enthalpy_of_homolysis_kj_per_mol": 518.4}
{"bond": "C-H", "radicals_formed": "C#CC[CH]SC + hydrogen atom ([H])", "enthalpy_of_homolysis_kj_per_mol": 392.8}
{"bond": "C-H", "radicals_formed": "C#CCCS[CH2] + hydrogen atom ([H])", "enthalpy_of_homolysis_kj_per_mol": 390.7}
{"bond": "C-H", "radicals_formed": "C#C[CH]CSC + hydrogen atom ([H])", "enthalpy_of_homolysis_kj_per_mol": 366.6}
{"bond": "C-S", "radicals_formed": "C#CCC[S] + methyl radical ([CH3])", "enthalpy_of_homolysis_kj_per_mol": 307.5}
{"bond": "C-S", "radicals_formed": "C#CC[CH2] + C[S]", "enthalpy_of_homolysis_kj_per_mol": 307.1}
{"bond": "C-C", "radicals_formed": "C#C[CH2] + [CH2]SC", "enthalpy_of_homolysis_kj_per_mol": 295.6}

C=C(C)CCBr:

{"bond": "C-H", "radicals_formed": "[CH]=C(C)CCBr + hydrogen atom ([H])", "enthalpy_of_homolysis_kj_per_mol": 466.7}
{"bond": "C-C", "radicals_formed": "C=[C]CCBr + methyl radical ([CH3])", "enthalpy_of_homolysis_kj_per_mol": 416.5}
{"bond": "C-H", "radicals_formed": "C=C(C)C[CH]Br + hydrogen atom ([H])", "enthalpy_of_homolysis_kj_per_mol": 412.8}
{"bond": "C-C", "radicals_formed": "C=[C]C + [CH2]CBr", "enthalpy_of_homolysis_kj_per_mol": 401.7}
{"bond": "C-H", "radicals_formed": "[CH2]C(=C)CCBr + hydrogen atom ([H])", "enthalpy_of_homolysis_kj_per_mol": 369.4}
{"bond": "C-H", "radicals_formed": "C=C(C)[CH]CBr + hydrogen atom ([H])", "enthalpy_of_homolysis_kj_per_mol": 355.0}
{"bond": "C-C", "radicals_formed": "[CH2]C(=C)C + [CH2]Br", "enthalpy_of_homolysis_kj_per_mol": 319.7}
{"bond": "C-Br", "radicals_formed": "[CH2]CC(=C)C + bromine atom ([Br])", "enthalpy_of_homolysis_kj_per_mol": 297.4}